**Electron affinities of radicals, computed (isolated molecules, 298.15 K, ±0.6 kcal/mol)**

radical	anion	electron affinity (kcal/mol)
N#Cc1c[nH]c2cc(C[O])ccc12	N#Cc1c[nH]c2cc(C[O-])ccc12	56.5
N#CC1=C[N]c2cc(C3CC3)ccc21	N#Cc1c[n-]c2cc(C3CC3)ccc12	72.4
N#CC1=C[N]c2cc(Cc3ccccc3)ccc21	N#Cc1c[n-]c2cc(Cc3ccccc3)ccc12	75.3
N#CC1=C[N]c2cc(CO)ccc21	N#Cc1c[n-]c2cc(CO)ccc12	78.0
N#CC1=C[N]c2cc(Cl)ccc21	N#Cc1c[n-]c2cc(Cl)ccc12	79.9